## Reaction enthalpies from bond strengths, computed (isolated molecules, 298.15 K, bond dissociation enthalpies in kJ/mol, from a machine-learned potential, ±2 kJ/mol)

CC(=O)NCOC(=O)c1cccc(C=O)c1 + Cl → O=CCl + CC(=O)NCOC(=O)c1ccccc1; broken C-C in CC(=O)NCOC(=O)c1cccc(C=O)c1 413.9, Cl-H in Cl 431.1; formed C-Cl in O=CCl 347.1, C-H in CC(=O)NCOC(=O)c1ccccc1 472.9; ΔH 845.0 - 820.0 = 25.0 kJ/mol

Fc1ccc(Cl)cn1 + OO → Oc1nc(F)ccc1Cl + O; broken C-H in Fc1ccc(Cl)cn1 460.7, O-O in OO 209.5; formed C-O in Oc1nc(F)ccc1Cl 483.8, H-O in O 496.4; ΔH 670.2 - 980.2 = -310.0 kJ/mol

C#CCC(=O)CCC + BrBr → C#CCBr + CCCC(=O)Br; broken C-C in C#CCC(=O)CCC 299.1, Br-Br in BrBr 192.5; formed C-Br in C#CCBr 236.6, C-Br in CCCC(=O)Br 292.5; ΔH 491.6 - 529.1 = -37.5 kJ/mol

C=C(C)Cc1cccc(-c2ccc(C#N)cc2)c1 + [H][H] → Cc1cccc(-c2ccc(C#N)cc2)c1 + C=CC; broken C-C in C=C(C)Cc1cccc(-c2ccc(C#N)cc2)c1 365.2, H-H in [H][H] 435.4; formed C-H in Cc1cccc(-c2ccc(C#N)cc2)c1 375.9, C-H in C=CC 450.4; ΔH 800.6 - 826.3 = -25.7 kJ/mol